Reaction enthalpies from bond strengths (computed, gas phase, 298.15 K, bond dissociation enthalpies in kJ/mol, from a machine-learned potential, ±2 kJ/mol)

C=CC1CN(OC)CCO1 + C (methane) → C=CC1CN(C)CCO1 + CO (methanol): ΔH -106.1 kJ/mol
  broken: N-O in C=CC1CN(OC)CCO1 230.0, C-H in C (methane) 438.0
  formed: N-C in C=CC1CN(C)CCO1 336.0, O-H in CO (methanol) 438.1